Computed reaction thermochemistry (isolated molecules, 298.15 K, from a machine-learned potential, ±1 kcal/mol)

reaction: ΔH (kcal/mol), ΔG (kcal/mol)
CCOc1c(OC(F)(F)F)ccnc1CNC(C)=O + ClCl (chlorine) ⇌ CCOc1c(OC(F)(F)F)ccnc1CNC(=O)CCl + Cl (hydrogen chloride): -26.6, -25.0
CCOc1c(OC(F)(F)F)ccnc1CNC(C)=O + ClCl (chlorine) ⇌ CC(=O)NCc1nccc(OC(F)(F)F)c1OC(C)Cl + Cl (hydrogen chloride): -32.6, -31.0
CCOc1c(OC(F)(F)F)ccnc1CNC(C)=O + ClCl (chlorine) ⇌ CCOc1c(OC(F)(F)F)cc(Cl)nc1CNC(C)=O + Cl (hydrogen chloride): -30.1, -29.4
CCOc1c(OC(F)(F)F)ccnc1CNC(C)=O + C (methane) ⇌ CCOc1c(OC(F)(F)F)ccnc1C + CNC(C)=O (N-methylacetamide): 5.8, 1.5